Computed conformers of CN[C@H]1C[C@H]2[C@@H](N1)OC[C@H]2[Si](C)(C)C (gas phase, atoms numbered as in the SMILES, hydrogens last, ±0.4 kJ/mol):

conformer	shape	energy above the lowest (kJ/mol)
1	C1-N2-C3-C4 178°; C9-C10-Si11-C12 -83°	0.00
2	C1-N2-C3-C4 66°; C9-C10-Si11-C12 -82°	2.93
3	C1-N2-C3-C4 73°; C9-C10-Si11-C12 51°	7.49
4	C1-N2-C3-C4 -63°; C9-C10-Si11-C12 174°	8.60
5	C1-N2-C3-C4 -48°; C9-C10-Si11-C12 -80°	8.62